Calculated forces (±0.009 eV/Å), one bond to hydrogen stretched or pressed. Atoms in the order of the SMILES, hydrogens last

| molecule | bond | relaxed length (Å) | length (Å) | force on H, away from its neighbour (eV/Å) | energy above the relaxed shape (eV) |
| --- | --- | --- | --- | --- | --- |
| C=CC/C=C\[C@H]1C[C@H]1CO | C6–H18 | 1.09 | 1.42 | -4.60 | 1.02 |